## Calculated proton affinities of CN(C)CS(=O)(=O)NC[N+](=O)[O-] (isolated molecules, 298.15 K, ±2 kJ/mol)

ion formed: atom | proton affinity (kJ/mol)
- C[NH+](C)CS(=O)(=O)NC[N+](=O)[O-]: N | 915.1
- CN(C)CS(=O)(=[OH+])NC[N+](=O)[O-]: O | 786.3